# Calculated reaction thermochemistry (isolated molecules, 298.15 K, machine-learned potential, ±0.8 kcal/mol)

reaction	ΔH (kcal/mol)
COC(=O)c1ccccc1C(C)C + chlorine, ClCl = COC(=O)c1cccc(Cl)c1C(C)C + hydrogen chloride, Cl	-25.5
COC(=O)c1ccccc1C(C)C + chlorine, ClCl = COC(=O)c1cc(Cl)ccc1C(C)C + hydrogen chloride, Cl	-29.1
CS(=O)(=O)Cc1ccc(F)cc1 + chlorine, ClCl = CS(=O)(=O)Cc1ccc(F)c(Cl)c1 + hydrogen chloride, Cl	-26.3
CS(=O)(=O)Cc1ccc(F)cc1 + nitric acid, O[N+](=O)[O-] = CS(=O)(=O)Cc1ccc(F)cc1[N+](=O)[O-] + water, O	-26.0